# Bond lengths and angles, computed (gas phase, atoms numbered as in the SMILES, hydrogens last)

## C[Si](C)(C)[C@@H](O)C(=O)Cc1ccco1

{"bond": "C1-Si2", "length_angstrom": 1.861}
{"bond": "Si2-C3", "length_angstrom": 1.860}
{"bond": "Si2-C4", "length_angstrom": 1.869}
{"bond": "Si2-C5", "length_angstrom": 1.924}
{"bond": "C5-O6", "length_angstrom": 1.418}
{"bond": "C5-C7", "length_angstrom": 1.491}
{"bond": "C7=O8", "length_angstrom": 1.215}
{"bond": "C7-C9", "length_angstrom": 1.521}
{"bond": "C9-C10", "length_angstrom": 1.482}
{"bond": "C10:C11", "length_angstrom": 1.355}
{"bond": "C11:C12", "length_angstrom": 1.434}
{"bond": "C12:C13", "length_angstrom": 1.353}
{"bond": "C13:O14", "length_angstrom": 1.363}
{"bond": "O14:C10", "length_angstrom": 1.365}

{"angle": "C1-Si2-C3", "value_degrees": 111.9}
{"angle": "C1-Si2-C4", "value_degrees": 109.8}
{"angle": "C1-Si2-C5", "value_degrees": 105.1}
{"angle": "C3-Si2-C4", "value_degrees": 111.1}
{"angle": "C3-Si2-C5", "value_degrees": 107.1}
{"angle": "C4-Si2-C5", "value_degrees": 111.7}
{"angle": "Si2-C5-O6", "value_degrees": 105.7}
{"angle": "Si2-C5-C7", "value_degrees": 113.4}
{"angle": "O6-C5-C7", "value_degrees": 110.3}
{"angle": "C5-C7-O8", "value_degrees": 120.2}
{"angle": "C5-C7-C9", "value_degrees": 118.3}
{"angle": "O8-C7-C9", "value_degrees": 121.5}
{"angle": "C7-C9-C10", "value_degrees": 112.5}
{"angle": "C9-C10-C11", "value_degrees": 133.8}

## C[Si](C)(C)[C@@H](O)C(=O)Cc1ccncc1

{"bond": "C1-Si2", "length_angstrom": 1.861}
{"bond": "Si2-C3", "length_angstrom": 1.859}
{"bond": "Si2-C4", "length_angstrom": 1.871}
{"bond": "Si2-C5", "length_angstrom": 1.921}
{"bond": "C5-O6", "length_angstrom": 1.418}
{"bond": "C5-C7", "length_angstrom": 1.490}
{"bond": "C7=O8", "length_angstrom": 1.217}
{"bond": "C7-C9", "length_angstrom": 1.515}
{"bond": "C9-C10", "length_angstrom": 1.509}
{"bond": "C10:C11", "length_angstrom": 1.393}
{"bond": "C11:C12", "length_angstrom": 1.388}
{"bond": "C12:N13", "length_angstrom": 1.337}
{"bond": "N13:C14", "length_angstrom": 1.333}
{"bond": "C14:C15", "length_angstrom": 1.391}
{"bond": "C15:C10", "length_angstrom": 1.390}

{"angle": "C1-Si2-C3", "value_degrees": 111.8}
{"angle": "C1-Si2-C4", "value_degrees": 110.5}
{"angle": "C1-Si2-C5", "value_degrees": 106.9}
{"angle": "C3-Si2-C4", "value_degrees": 110.0}
{"angle": "C3-Si2-C5", "value_degrees": 105.5}
{"angle": "C4-Si2-C5", "value_degrees": 112.1}
{"angle": "Si2-C5-O6", "value_degrees": 105.1}
{"angle": "Si2-C5-C7", "value_degrees": 113.1}
{"angle": "O6-C5-C7", "value_degrees": 110.6}
{"angle": "C5-C7-O8", "value_degrees": 120.3}
{"angle": "C5-C7-C9", "value_degrees": 118.3}
{"angle": "O8-C7-C9", "value_degrees": 121.4}
{"angle": "C7-C9-C10", "value_degrees": 109.3}
{"angle": "C9-C10-C11", "value_degrees": 121.1}

## C[Si](C)(C)CC(=O)[C@@H](O)[C@@H]1CO1

{"bond": "C1-Si2", "length_angstrom": 1.864}
{"bond": "Si2-C3", "length_angstrom": 1.861}
{"bond": "Si2-C4", "length_angstrom": 1.867}
{"bond": "Si2-C5", "length_angstrom": 1.901}
{"bond": "C5-C6", "length_angstrom": 1.482}
{"bond": "C6=O7", "length_angstrom": 1.218}
{"bond": "C6-C8", "length_angstrom": 1.528}
{"bond": "C8-O9", "length_angstrom": 1.399}
{"bond": "C8-C10", "length_angstrom": 1.511}
{"bond": "C10-C11", "length_angstrom": 1.458}
{"bond": "C11-O12", "length_angstrom": 1.434}
{"bond": "O12-C10", "length_angstrom": 1.429}

{"angle": "C1-Si2-C3", "value_degrees": 111.2}
{"angle": "C1-Si2-C4", "value_degrees": 110.2}
{"angle": "C1-Si2-C5", "value_degrees": 106.8}
{"angle": "C3-Si2-C4", "value_degrees": 110.4}
{"angle": "C3-Si2-C5", "value_degrees": 108.5}
{"angle": "C4-Si2-C5", "value_degrees": 109.6}
{"angle": "Si2-C5-C6", "value_degrees": 111.6}
{"angle": "C5-C6-O7", "value_degrees": 123.6}
{"angle": "C5-C6-C8", "value_degrees": 118.3}
{"angle": "O7-C6-C8", "value_degrees": 118.0}
{"angle": "C6-C8-O9", "value_degrees": 109.8}
{"angle": "C6-C8-C10", "value_degrees": 110.6}
{"angle": "O9-C8-C10", "value_degrees": 109.7}
{"angle": "C8-C10-C11", "value_degrees": 120.0}

## C[Si](C)(C)CC(=O)[C@@H](O)CCO

{"bond": "C1-Si2", "length_angstrom": 1.864}
{"bond": "Si2-C3", "length_angstrom": 1.859}
{"bond": "Si2-C4", "length_angstrom": 1.866}
{"bond": "Si2-C5", "length_angstrom": 1.905}
{"bond": "C5-C6", "length_angstrom": 1.484}
{"bond": "C6=O7", "length_angstrom": 1.219}
{"bond": "C6-C8", "length_angstrom": 1.521}
{"bond": "C8-O9", "length_angstrom": 1.411}
{"bond": "C8-C10", "length_angstrom": 1.529}
{"bond": "C10-C11", "length_angstrom": 1.523}
{"bond": "C11-O12", "length_angstrom": 1.411}

{"angle": "C1-Si2-C3", "value_degrees": 111.4}
{"angle": "C1-Si2-C4", "value_degrees": 110.5}
{"angle": "C1-Si2-C5", "value_degrees": 107.1}
{"angle": "C3-Si2-C4", "value_degrees": 110.6}
{"angle": "C3-Si2-C5", "value_degrees": 108.1}
{"angle": "C4-Si2-C5", "value_degrees": 109.0}
{"angle": "Si2-C5-C6", "value_degrees": 110.2}
{"angle": "C5-C6-O7", "value_degrees": 123.1}
{"angle": "C5-C6-C8", "value_degrees": 118.6}
{"angle": "O7-C6-C8", "value_degrees": 118.3}
{"angle": "C6-C8-O9", "value_degrees": 108.9}
{"angle": "C6-C8-C10", "value_degrees": 110.6}
{"angle": "O9-C8-C10", "value_degrees": 111.2}
{"angle": "C8-C10-C11", "value_degrees": 112.0}

## C[Si](C)(C)CC(=O)[C@@H](O)CN

{"bond": "C1-Si2", "length_angstrom": 1.860}
{"bond": "Si2-C3", "length_angstrom": 1.866}
{"bond": "Si2-C4", "length_angstrom": 1.867}
{"bond": "Si2-C5", "length_angstrom": 1.899}
{"bond": "C5-C6", "length_angstrom": 1.486}
{"bond": "C6=O7", "length_angstrom": 1.218}
{"bond": "C6-C8", "length_angstrom": 1.527}
{"bond": "C8-O9", "length_angstrom": 1.405}
{"bond": "C8-C10", "length_angstrom": 1.521}
{"bond": "C10-N11", "length_angstrom": 1.457}

{"angle": "C1-Si2-C3", "value_degrees": 111.1}
{"angle": "C1-Si2-C4", "value_degrees": 110.3}
{"angle": "C1-Si2-C5", "value_degrees": 108.6}
{"angle": "C3-Si2-C4", "value_degrees": 110.2}
{"angle": "C3-Si2-C5", "value_degrees": 107.3}
{"angle": "C4-Si2-C5", "value_degrees": 109.2}
{"angle": "Si2-C5-C6", "value_degrees": 111.1}
{"angle": "C5-C6-O7", "value_degrees": 122.6}
{"angle": "C5-C6-C8", "value_degrees": 118.9}
{"angle": "O7-C6-C8", "value_degrees": 118.3}
{"angle": "C6-C8-O9", "value_degrees": 109.1}
{"angle": "C6-C8-C10", "value_degrees": 111.7}
{"angle": "O9-C8-C10", "value_degrees": 109.4}
{"angle": "C8-C10-N11", "value_degrees": 109.0}

## C[Si](C)(C)CC(=O)[C@@H](O)S

{"bond": "C1-Si2", "length_angstrom": 1.867}
{"bond": "Si2-C3", "length_angstrom": 1.860}
{"bond": "Si2-C4", "length_angstrom": 1.864}
{"bond": "Si2-C5", "length_angstrom": 1.904}
{"bond": "C5-C6", "length_angstrom": 1.482}
{"bond": "C6=O7", "length_angstrom": 1.218}
{"bond": "C6-C8", "length_angstrom": 1.526}
{"bond": "C8-O9", "length_angstrom": 1.384}
{"bond": "C8-S10", "length_angstrom": 1.833}

{"angle": "C1-Si2-C3", "value_degrees": 110.5}
{"angle": "C1-Si2-C4", "value_degrees": 110.6}
{"angle": "C1-Si2-C5", "value_degrees": 108.7}
{"angle": "C3-Si2-C4", "value_degrees": 111.2}
{"angle": "C3-Si2-C5", "value_degrees": 108.2}
{"angle": "C4-Si2-C5", "value_degrees": 107.5}
{"angle": "Si2-C5-C6", "value_degrees": 110.0}
{"angle": "C5-C6-O7", "value_degrees": 123.9}
{"angle": "C5-C6-C8", "value_degrees": 118.6}
{"angle": "O7-C6-C8", "value_degrees": 117.4}
{"angle": "C6-C8-O9", "value_degrees": 110.5}
{"angle": "C6-C8-S10", "value_degrees": 107.0}
{"angle": "O9-C8-S10", "value_degrees": 114.4}